**Conformers (calculated, gas phase, atoms numbered as in the SMILES, hydrogens last, from a machine-learned potential, ±0.4 kJ/mol)**

**NC(=O)CCc1ccc(C(F)(F)F)cc1**

conformer: shape | energy above the lowest (kJ/mol)
1: H16-N1-C2-O3 -172°; N1-C2-C4-C5 -140°; C2-C4-C5-C6 68°; C4-C5-C6-C7 88°; C8-C9-C10-F11 -88° | 0.0
2: H16-N1-C2-O3 2°; N1-C2-C4-C5 141°; C2-C4-C5-C6 -68°; C4-C5-C6-C7 -88°; C8-C9-C10-F11 -47° | 0.1
3: H16-N1-C2-O3 177°; N1-C2-C4-C5 -180°; C2-C4-C5-C6 180°; C4-C5-C6-C7 -89°; C8-C9-C10-F11 -150° | 5.0
4: H16-N1-C2-O3 -174°; N1-C2-C4-C5 150°; C2-C4-C5-C6 176°; C4-C5-C6-C7 -89°; C8-C9-C10-F11 -46° | 5.1

**C[C@H](CN)OS(C)(=O)=O**

1: C1-C2-C3-N4 -62°; C2-C3-N4-H16 -77°; C1-C2-O5-S6 -174°; C2-O5-S6-C7 156° | 0.0
2: C1-C2-C3-N4 178°; C2-C3-N4-H16 53°; C1-C2-O5-S6 -110°; C2-O5-S6-C7 170° | 0.1
3: C1-C2-C3-N4 -180°; C2-C3-N4-H16 -57°; C1-C2-O5-S6 -139°; C2-O5-S6-C7 -116° | 0.8
4: C1-C2-C3-N4 -58°; C2-C3-N4-H16 -70°; C1-C2-O5-S6 -139°; C2-O5-S6-C7 174° | 4.6
5: C1-C2-C3-N4 70°; C2-C3-N4-H16 -163°; C1-C2-O5-S6 -137°; C2-O5-S6-C7 178° | 5.8

**C=C(/C=C/c1ccncc1)C(=O)O**

1: C1-C2-C3-C4 179°; C3-C4-C5-C6 -180°; C1-C2-C11-O12 -180°; C2-C11-O13-H22 180° | 0.0
2: C1-C2-C3-C4 -27°; C3-C4-C5-C6 173°; C1-C2-C11-O12 -171°; C2-C11-O13-H22 -179° | 2.3
3: C1-C2-C3-C4 33°; C3-C4-C5-C6 -171°; C1-C2-C11-O12 -5°; C2-C11-O13-H22 -180° | 5.0